Conformers (calculated, isolated molecules, atoms numbered as in the SMILES, hydrogens last, ±0.1 kcal/mol):

**CC(C)[C@@H](Sc1cc(F)cc(C(=O)O)c1N)c1nccnn1**

conformer	shape	relative energy (kcal/mol)
1	C1-C2-C4-S5 -179°; C2-C4-S5-C6 -176°; C4-S5-C6-C7 88°; C10-C11-C12-O13 179°; C11-C12-O14-H33 179°; hydrogen bond N16-H···O13 1.93 Å	0.00
2	C1-C2-C4-S5 179°; C2-C4-S5-C6 -96°; C4-S5-C6-C7 119°; C10-C11-C12-O13 178°; C11-C12-O14-H33 180°; hydrogen bond N16-H···N18 2.26 Å; hydrogen bond N16-H···O13 1.91 Å	1.53
3	C1-C2-C4-S5 177°; C2-C4-S5-C6 93°; C4-S5-C6-C7 93°; C10-C11-C12-O13 176°; C11-C12-O14-H33 179°; hydrogen bond N16-H···O13 1.93 Å	1.59
4	C1-C2-C4-S5 72°; C2-C4-S5-C6 -168°; C4-S5-C6-C7 82°; C10-C11-C12-O13 -177°; C11-C12-O14-H33 -180°; hydrogen bond N16-H···O13 1.93 Å	2.45
5	C1-C2-C4-S5 167°; C2-C4-S5-C6 -74°; C4-S5-C6-C7 107°; C10-C11-C12-O13 177°; C11-C12-O14-H33 180°; hydrogen bond N16-H···O13 1.93 Å	2.65

**CC(C)[C@@H](Sc1nnc2ncccc2n1)n1ncnn1**

conformer	shape	relative energy (kcal/mol)
1	C1-C2-C4-S5 -57°; C2-C4-S5-C6 -164°; C4-S5-C6-N7 180°; C2-C4-N16-N17 -76°	0.00
2	C1-C2-C4-S5 -58°; C2-C4-S5-C6 -165°; C4-S5-C6-N7 180°; C2-C4-N16-N17 97°	0.89
3	C1-C2-C4-S5 62°; C2-C4-S5-C6 -105°; C4-S5-C6-N7 3°; C2-C4-N16-N17 129°	1.41
4	C1-C2-C4-S5 -59°; C2-C4-S5-C6 -85°; C4-S5-C6-N7 4°; C2-C4-N16-N17 -73°	1.65
5	C1-C2-C4-S5 175°; C2-C4-S5-C6 -85°; C4-S5-C6-N7 179°; C2-C4-N16-N17 106°	1.67

**CC(C)[C@@H]([Si](C)(C)C)[Si@@](C)([C@@H](Cl)C(=O)c1nc(CN)ns1)N1CC1**

conformer	shape	relative energy (kcal/mol)
1	C1-C2-C4-Si5 138°; C2-C4-Si5-C6 -65°; C2-C4-Si9-C10 -74°; C4-Si9-C11-Cl12 70°; Si9-C11-C13-O14 -91°	0.00
2	C1-C2-C4-Si5 140°; C2-C4-Si5-C6 175°; C2-C4-Si9-C10 28°; C4-Si9-C11-Cl12 -161°; Si9-C11-C13-O14 111°	1.53
3	C1-C2-C4-Si5 169°; C2-C4-Si5-C6 87°; C2-C4-Si9-C10 -35°; C4-Si9-C11-Cl12 -104°; Si9-C11-C13-O14 -103°	1.86
4	C1-C2-C4-Si5 146°; C2-C4-Si5-C6 -67°; C2-C4-Si9-C10 38°; C4-Si9-C11-Cl12 -173°; Si9-C11-C13-O14 -34°	1.87
5	C1-C2-C4-Si5 -49°; C2-C4-Si5-C6 -167°; C2-C4-Si9-C10 2°; C4-Si9-C11-Cl12 -145°; Si9-C11-C13-O14 113°	2.35

**CC(C)[C@@H]([Si](C)(C)C)[Si@](C)([C@@H](Cl)C(=O)c1nc(CN)ns1)N1CC1**

conformer	shape	relative energy (kcal/mol)
1	C1-C2-C4-Si5 -52°; C2-C4-Si5-C6 -54°; C2-C4-Si9-C10 -102°; C4-Si9-C11-Cl12 169°; Si9-C11-C13-O14 87°	0.00
2	C1-C2-C4-Si5 135°; C2-C4-Si5-C6 -67°; C2-C4-Si9-C10 49°; C4-Si9-C11-Cl12 -172°; Si9-C11-C13-O14 -46°	0.69
3	C1-C2-C4-Si5 -48°; C2-C4-Si5-C6 -39°; C2-C4-Si9-C10 -172°; C4-Si9-C11-Cl12 -81°; Si9-C11-C13-O14 81°	0.78
4	C1-C2-C4-Si5 -45°; C2-C4-Si5-C6 -158°; C2-C4-Si9-C10 -62°; C4-Si9-C11-Cl12 -175°; Si9-C11-C13-O14 -12°	1.38
5	C1-C2-C4-Si5 153°; C2-C4-Si5-C6 96°; C2-C4-Si9-C10 162°; C4-Si9-C11-Cl12 162°; Si9-C11-C13-O14 -30°	1.88